Heats of reaction, calculated (isolated molecules, 298.15 K, ±0.9 kcal/mol):

reaction: reaction enthalpy (kcal/mol) | ΔG (kcal/mol)
COC(=O)c1cccc2c(Cl)cc(SC)cc12 + hydrogen chloride, Cl -> COC(=O)c1cccc2ccc(SC)cc12 + chlorine, ClCl: 28.7 | 28.1